Reaction enthalpies from bond strengths (calculated, isolated molecules, 298.15 K, bond dissociation enthalpies in kJ/mol, ±2 kJ/mol):

C=Cc1nc(Br)no1 + N (ammonia) -> Nc1nc(Br)no1 + C=C (ethylene)
Broken: C-C in C=Cc1nc(Br)no1 528, N-H in N (ammonia) 449
Formed: C-N in Nc1nc(Br)no1 498, C-H in C=C (ethylene) 462
ΔH = 977 - 960 = 17 kJ/mol